# Computed deprotonation enthalpies of CCc1ccc2cc[nH]c2c1 (gas phase, 298.15 K, ±0.5 kcal/mol)

ion formed: atom | deprotonation enthalpy (kcal/mol)
CCc1ccc2cc[n-]c2c1: N | 350.0